**Computed reaction thermochemistry (isolated molecules, 298.15 K, ±0.4 to 1 kcal/mol)**

reaction	type	reaction enthalpy (kcal/mol)	ΔG (kcal/mol)	log10 K
C1CC2CCSC2CN1 + OO (hydrogen peroxide) -> O=S1CCC2CCNCC21 + O (water)	oxidation of the sulfur atom with hydrogen peroxide	-50.9	-50.0	36.6
C1CC2CCSC2CN1 + ClCl (chlorine) -> ClC1NCCC2CCSC21 + Cl (hydrogen chloride)	chlorination of a saturated carbon	-32.7	-32.2	23.6
C1CC2CCSC2CN1 + ClCl (chlorine) -> ClC1CC2CCSC2CN1 + Cl (hydrogen chloride)	chlorination of a saturated carbon	-35.5	-35.0	25.7
N#CCCC(=O)ON=CB(O)O + C (methane) -> CCCC#N + O=CON=CB(O)O	exchange of groups with methane	7.0	3.8	-2.8
N#CCCC(=O)ON=CB(O)O + ClCl (chlorine) -> N#CCC(Cl)C(=O)ON=CB(O)O + Cl (hydrogen chloride)	chlorination of a saturated carbon	-24.5	-24.7	18.1
N#CCCC(=O)ON=CB(O)O + O (water) -> NC(=O)CCC(=O)ON=CB(O)O	addition of water to the C≡N bond	-19.9	-8.9	6.6
N#CCCC(=O)ON=CB(O)O + ClCl (chlorine) -> N#CC(Cl)CC(=O)ON=CB(O)O + Cl (hydrogen chloride)	chlorination of a saturated carbon	-23.4	-23.5	17.2
N#CCCC(=O)ON=CB(O)O + [H][H] (hydrogen) -> N#CCCC(=O)ONCB(O)O	hydrogenation of the C=N bond	-18.2	-10.5	7.7
N#CCCC(=O)ON=CB(O)O + C (methane) -> CC#N (acetonitrile) + CCC(=O)ON=CB(O)O	exchange of groups with methane	0.9	-1.6	1.2
NCCc1c[nH]cn1 + O[N+](=O)[O-] (nitric acid) -> NCCc1c[nH]c([N+](=O)[O-])n1 + O (water)	nitration of the aromatic ring with nitric acid	-27.0	-25.6	18.7
NCCc1c[nH]cn1 + ClCl (chlorine) -> NCCc1c[nH]c(Cl)n1 + Cl (hydrogen chloride)	chlorination of the aromatic ring	-27.6	-27.1	19.9
NCCc1c[nH]cn1 + C (methane) -> CCc1c[nH]cn1 + CN (methylamine)	exchange of groups with methane	5.6	3.5	-2.6
NCCc1c[nH]cn1 + ClCl (chlorine) -> NC(Cl)Cc1c[nH]cn1 + Cl (hydrogen chloride)	chlorination of a saturated carbon	-37.2	-36.1	26.5
NCCc1c[nH]cn1 + O[N+](=O)[O-] (nitric acid) -> NCCc1nc[nH]c1[N+](=O)[O-] + O (water)	nitration of the aromatic ring with nitric acid	-29.6	-27.6	20.3
NCCc1c[nH]cn1 + ClCl (chlorine) -> NCC(Cl)c1c[nH]cn1 + Cl (hydrogen chloride)	chlorination of a saturated carbon	-30.8	-30.0	22.0
NCCc1c[nH]cn1 + C (methane) -> CCN (ethylamine) + Cc1c[nH]cn1	exchange of groups with methane	3.7	1.5	-1.1
NCCc1c[nH]cn1 + ClCl (chlorine) -> NCCc1nc[nH]c1Cl + Cl (hydrogen chloride)	chlorination of the aromatic ring	-26.3	-25.6	18.7
COC(=O)c1ccccc1C=O + CO (methanol) -> COC(=O)c1ccccc1C(O)OC	addition of methanol to the carbonyl group	-12.0	1.5	-1.1
COC(=O)c1ccccc1C=O + ClCl (chlorine) -> COC(=O)c1c(Cl)cccc1C=O + Cl (hydrogen chloride)	chlorination of the aromatic ring	-25.9	-25.3	18.6
COC(=O)c1ccccc1C=O + ClCl (chlorine) -> O=Cc1ccccc1C(=O)OCCl + Cl (hydrogen chloride)	chlorination of a saturated carbon	-27.7	-26.9	19.7
COC(=O)c1ccccc1C=O + OO (hydrogen peroxide) -> COC(=O)c1ccccc1C(=O)O + O (water)	oxidation of the C(=O)-H group with hydrogen peroxide	-85.4	-83.8	61.5
COC(=O)c1ccccc1C=O + C#N (hydrogen cyanide) -> COC(=O)c1ccccc1C(O)C#N	addition of hydrogen cyanide to the carbonyl group	-14.2	-2.2	1.6
COC(=O)c1ccccc1C=O + NO (hydroxylamine) -> COC(=O)c1ccccc1C=NO + O (water)	oxime formation	-13.4	-12.0	8.8
COC(=O)c1ccccc1C=O + O (water) -> COC(=O)c1ccccc1C(O)O	hydration of the carbonyl group	-7.1	5.1	-3.7
COC(=O)c1ccccc1C=O + O[N+](=O)[O-] (nitric acid) -> COC(=O)c1c(C=O)cccc1[N+](=O)[O-] + O (water)	nitration of the aromatic ring with nitric acid	-24.8	-23.3	17.1
CSc1cc2cccc(C)c2[nH]1 + ClCl (chlorine) -> CSc1cc2cccc(CCl)c2[nH]1 + Cl (hydrogen chloride)	chlorination of a saturated carbon	-28.1	-27.3	20.0
CSc1cc2cccc(C)c2[nH]1 + ClCl (chlorine) -> Cc1cccc2cc(SCCl)[nH]c12 + Cl (hydrogen chloride)	chlorination of a saturated carbon	-28.0	-26.9	19.7
CSc1cc2cccc(C)c2[nH]1 + O[N+](=O)[O-] (nitric acid) -> CSc1cc2c([N+](=O)[O-])ccc(C)c2[nH]1 + O (water)	nitration of the aromatic ring with nitric acid	-32.2	-30.5	22.3
CSc1cc2cccc(C)c2[nH]1 + ClCl (chlorine) -> CSc1[nH]c2c(C)cccc2c1Cl + Cl (hydrogen chloride)	chlorination of the aromatic ring	-28.1	-27.6	20.2
CSc1cc2cccc(C)c2[nH]1 + ClCl (chlorine) -> CSc1cc2c(Cl)ccc(C)c2[nH]1 + Cl (hydrogen chloride)	chlorination of the aromatic ring	-30.0	-29.3	21.5
CSc1cc2cccc(C)c2[nH]1 + OO (hydrogen peroxide) -> Cc1cccc2cc(S(C)=O)[nH]c12 + O (water)	oxidation of the sulfur atom with hydrogen peroxide	-50.4	-48.5	35.6
CSc1cc2cccc(C)c2[nH]1 + O[N+](=O)[O-] (nitric acid) -> CSc1cc2cc([N+](=O)[O-])cc(C)c2[nH]1 + O (water)	nitration of the aromatic ring with nitric acid	-32.5	-31.0	22.7
C#Cn1nc(SC)c(C=Cn2cccn2)c1B(O)O + OO (hydrogen peroxide) -> C#Cn1nc(S(C)=O)c(C=Cn2cccn2)c1B(O)O + O (water)	oxidation of the sulfur atom with hydrogen peroxide	-48.2	-46.6	34.2
C#Cn1nc(SC)c(C=Cn2cccn2)c1B(O)O + O (water) -> C#Cn1nc(SC)c(C(O)Cn2cccn2)c1B(O)O	addition of water to the C=C bond	-5.6	5.8	-4.2
C#Cn1nc(SC)c(C=Cn2cccn2)c1B(O)O + C (methane) -> C#Cn1nc(SC)c(C)c1B(O)O + C=Cn1cccn1	exchange of groups with methane	12.2	8.8	-6.4
C#Cn1nc(SC)c(C=Cn2cccn2)c1B(O)O + [H][H] (hydrogen) -> C=Cn1nc(SC)c(C=Cn2cccn2)c1B(O)O	hydrogenation of the C#C bond to C=C	-51.2	-42.3	31.0
C#Cn1nc(SC)c(C=Cn2cccn2)c1B(O)O + Br (hydrogen bromide) -> C#Cn1nc(SC)c(CC(Br)n2cccn2)c1B(O)O	addition of hydrogen bromide to the C=C bond	-15.6	-4.1	3.0
C#Cn1nc(SC)c(C=Cn2cccn2)c1B(O)O + [H][H] (hydrogen) -> C#Cn1nc(SC)c(CCn2cccn2)c1B(O)O	hydrogenation of the C=C bond	-29.5	-20.5	15.1
C#Cn1nc(SC)c(C=Cn2cccn2)c1B(O)O + Cl (hydrogen chloride) -> C#Cn1nc(SC)c(CC(Cl)n2cccn2)c1B(O)O	addition of hydrogen chloride to the C=C bond	-13.8	-2.4	1.8
C#Cn1nc(SC)c(C=Cn2cccn2)c1B(O)O + Br (hydrogen bromide) -> C#Cn1nc(SC)c(C(Br)Cn2cccn2)c1B(O)O	addition of hydrogen bromide to the C=C bond	-11.7	-0.6	0.4
ON=CC1CCCC1 + [H][H] (hydrogen) -> ONCC1CCCC1	hydrogenation of the C=N bond	-13.1	-4.3	3.1
ON=CC1CCCC1 + ClCl (chlorine) -> ON=CC1CCC(Cl)C1 + Cl (hydrogen chloride)	chlorination of a saturated carbon	-31.7	-30.4	22.3
ON=CC1CCCC1 + C (methane) -> C=NO + CC1CCCC1 (methylcyclopentane)	exchange of groups with methane	7.2	5.6	-4.1
ON=CC1CCCC1 + ClCl (chlorine) -> ON=CC1(Cl)CCCC1 + Cl (hydrogen chloride)	chlorination of a saturated carbon	-31.4	-30.3	22.2
CC(Cl)CC#N -> CC=CC#N + Cl (hydrogen chloride)	loss of hydrogen chloride	13.1	2.3	-1.7
CC(Cl)CC#N + C (methane) -> CC (ethane) + N#CCCCl	exchange of groups with methane	6.5	5.4	-4.0
CC(Cl)CC#N + C (methane) -> CCC#N + CCCl (chloroethane)	exchange of groups with methane	4.1	1.9	-1.4
CC(Cl)CC#N + ClCl (chlorine) -> CC(Cl)(Cl)CC#N + Cl (hydrogen chloride)	chlorination of a saturated carbon	-26.5	-25.6	18.8
CC(Cl)CC#N + ClCl (chlorine) -> N#CCC(Cl)CCl + Cl (hydrogen chloride)	chlorination of a saturated carbon	-26.5	-25.9	19.0
CC(Cl)CC#N + O (water) -> CC(Cl)CC(N)=O	addition of water to the C≡N bond	-18.1	-6.9	5.0
CC(Cl)CC#N -> C=CCC#N + Cl (hydrogen chloride)	loss of hydrogen chloride	17.1	6.5	-4.7
CC(Cl)CC#N + O (water) -> CC(O)CC#N + Cl (hydrogen chloride)	exchange of chlorine for hydroxyl	3.3	3.9	-2.8